Calculated electron affinities of radicals (gas phase, 298.15 K, ±2 kJ/mol):

radical: anion | electron affinity (kJ/mol)
- [O]Nc1ccccc1: [O-]Nc1ccccc1 | 102
- O[N]c1ccccc1: O[N-]c1ccccc1 | 128
- C#CCOC(=O)[C](N)C(N)=O: C#CCOC(=O)[C-](N)C(N)=O | 176
- N#C[CH]CC(N)(O)F: N#C[CH-]CC(N)(O)F | 181
- C#CCC=N[CH]C(N)=O: C#CCC=N[CH-]C(N)=O | 182
- C#CCOC(=O)C([NH])C(N)=O: C#CCOC(=O)C([NH-])C(N)=O | 188
- CC(C)C1=CC(N(C)C)=N[N]1: CC(C)c1cc(N(C)C)n[n-]1 | 199
- C=CCC(=N[O])[N+](=O)[O-]: C=CCC(=N[O-])[N+](=O)[O-] | 273
- C#CCC=NCC([NH])=O: C#CCC=NCC([NH-])=O | 299
- C#CCOC(=O)C(N)C([NH])=O: C#CCOC(=O)C(N)C([NH-])=O | 329
- N#CCCC(N)([O])F: N#CCCC(N)([O-])F | 337
- COC(=O)C1=CC(Cc2ccccc2)=N[N]1: COC(=O)c1cc(Cc2ccccc2)n[n-]1 | 338
- [C]#CCC=NCC(N)=O: [C-]#CCC=NCC(N)=O | 343
- [C]#CCOC(=O)C(N)C(N)=O: [C-]#CCOC(=O)C(N)C(N)=O | 378